# Binding of pairs of molecules (computed, isolated molecules, best geometry found, against the relaxed molecules far apart, ±0.4 kJ/mol)

pair	energy gained on contact (kJ/mol)
C=C[C@@H](Cl)CC with c1ccncc1	20
C/C(S)=N/O with C1CCOC1	22
Br[C@@H]1COCO1 with CC=O	23

23
C/C(S)=N/O and C1CCOC1, energy gained on contact 22 kJ/mol
C -1.257 1.418 1.963
C -0.421 0.184 2.068
S 1.309 0.447 2.191
N -1.019 -0.947 2.060
O -0.122 -2.030 2.148
H -1.068 2.074 2.812
H -2.306 1.135 1.952
H -1.013 1.946 1.043
H 1.632 -0.841 2.343
H -0.720 -2.781 2.177
C 1.456 -0.297 -1.681
C 0.179 -1.119 -1.402
C -0.934 -0.073 -1.458
O -0.311 1.154 -1.105
C 0.941 1.144 -1.775
H 1.953 -0.600 -2.600
H 2.163 -0.398 -0.861
H 0.025 -1.911 -2.133
H 0.222 -1.569 -0.413
H -1.349 0.004 -2.470
H -1.741 -0.253 -0.753
H 0.798 1.439 -2.820
H 1.583 1.873 -1.286

18
Br[C@@H]1COCO1 and CC=O, energy gained on contact 23 kJ/mol
Br 1.819 -1.764 2.876
C 0.587 -0.916 1.585
C 1.048 -1.199 0.142
O 1.219 0.104 -0.411
C 1.489 0.914 0.697
O 0.604 0.464 1.706
H -0.392 -1.294 1.843
H 0.284 -1.719 -0.428
H 1.986 -1.750 0.126
H 1.259 1.948 0.464
H 2.524 0.793 1.034
C -1.765 0.787 -2.007
C -1.801 0.417 -0.560
O -1.994 -0.705 -0.150
H -0.767 1.159 -2.244
H -2.472 1.595 -2.199
H -1.998 -0.074 -2.627
H -1.629 1.240 0.155